Enthalpies of isomers, calculated (gas phase, 298.15 K):

**C12H13FNO2P (±1.1 kJ/mol)**

| isomer | ΔH relative to the lowest isomer listed (kJ/mol) |
| --- | --- |
| CP(C)[C@H]1C(=O)NC(=O)[C@@H]1c1ccc(F)cc1 | 0 |
| CP(C)[C@H]1C(=O)NC(=O)[C@H]1c1ccc(F)cc1 | 6 |

**C9H7BrN2 (±2 kJ/mol)**

| isomer | ΔH relative to the lowest isomer listed (kJ/mol) |
| --- | --- |
| Nc1ccc2ccc(Br)cc2n1 | 0 |
| Brc1c[nH]c(-c2ccccc2)n1 | 53 |
| Brc1nc(-c2ccccc2)c[nH]1 | 58 |
| Brc1cc(-c2ccccc2)[nH]n1 | 106 |
| N#Cc1ccc([C@H]2N[C@@H]2Br)cc1 | 181 |
| N#Cc1ccc(N2C[C@H]2Br)cc1 | 202 |

**C8H8BrN (±0.8 kJ/mol)**

| isomer | ΔH relative to the lowest isomer listed (kJ/mol) |
| --- | --- |
| C/C(Br)=C/c1ccncc1 | 0 |
| C/C(Br)=C\c1ccncc1 | 6 |